Calculated conformers of C=C(CO/C=C/C(C)(C)C)C(N)=O (isolated molecules, atoms numbered as in the SMILES, hydrogens last, ±0.4 kJ/mol)

conformer: shape | energy above the lowest (kJ/mol)
- 1: C1-C2-C3-O4 -119°; C2-C3-O4-C5 -179°; C3-O4-C5-C6 1°; C5-C6-C7-C8 -119°; C1-C2-C11-N12 169° | 0.0
- 2: C1-C2-C3-O4 122°; C2-C3-O4-C5 -68°; C3-O4-C5-C6 176°; C5-C6-C7-C8 2°; C1-C2-C11-N12 -168° | 2.8
- 3: C1-C2-C3-O4 124°; C2-C3-O4-C5 -67°; C3-O4-C5-C6 -175°; C5-C6-C7-C8 -120°; C1-C2-C11-N12 -170° | 3.0
- 4: C1-C2-C3-O4 -4°; C2-C3-O4-C5 -179°; C3-O4-C5-C6 -1°; C5-C6-C7-C8 -1°; C1-C2-C11-N12 21° | 3.8
- 5: C1-C2-C3-O4 -6°; C2-C3-O4-C5 -82°; C3-O4-C5-C6 5°; C5-C6-C7-C8 -122°; C1-C2-C11-N12 -27° | 5.9